**Geometry (calculated, isolated molecules, Å, at the energy minimum)**

OCC[C@H]1CC[C@H](F)C1, C7H13FO

Rotational constants (GHz): 3.131, 0.850, 0.833

22
OCC[C@H]1CC[C@H](F)C1 C7H13FO
O -0.7838 0.7273 -2.7872
C -1.3814 1.3359 -1.6488
C -1.4963 0.2869 -0.5642
C -0.1594 -0.2999 -0.1442
C 0.8361 0.7198 0.4216
C 1.8197 -0.1057 1.2755
C 1.1729 -1.4824 1.4507
F 1.8045 -2.3912 0.5928
C -0.2622 -1.3130 0.9949
H -0.7113 1.3842 -3.4805
H -0.7700 2.1730 -1.2986
H -2.3738 1.7218 -1.8967
H -1.9814 0.7444 0.3036
H -2.1529 -0.5102 -0.9196
H 0.2947 -0.7936 -1.0049
H 1.3387 1.2909 -0.3567
H 0.2966 1.4307 1.0538
H 2.7807 -0.2410 0.7832
H 2.0091 0.3612 2.2407
H 1.2765 -1.8930 2.4534
H -0.8441 -0.8827 1.8163
H -0.7130 -2.2636 0.7149

OCC[C@H]1CC[C@@H](F)C1, C7H13FO

Rotational constants (GHz): 3.533, 0.849, 0.806

22
OCC[C@H]1CC[C@@H](F)C1 C7H13FO
O 2.3935 -1.5544 -1.0819
C 1.1772 -1.3122 -1.7819
C 0.0463 -1.3458 -0.7783
C 0.1759 -0.2948 0.3148
C 0.1809 1.1500 -0.2109
C -0.3904 1.9613 0.9493
C -1.5204 1.0827 1.4445
F -2.6013 1.2284 0.5628
C -0.9899 -0.3413 1.3335
H 3.1144 -1.5366 -1.7120
H 1.0177 -2.0771 -2.5464
H 1.2116 -0.3378 -2.2784
H -0.8959 -1.1926 -1.3124
H 0.0079 -2.3414 -0.3307
H 1.1139 -0.4696 0.8426
H 1.1724 1.4813 -0.5148
H -0.4835 1.2353 -1.0740
H -0.7370 2.9569 0.6798
H 0.3516 2.0561 1.7455
H -1.8963 1.3434 2.4320
H -1.7969 -0.9980 1.0096
H -0.6517 -0.6940 2.3072

OCC[C@H]1CC[C@H](F)CCN1, C8H16FNO

Rotational constants (GHz): 2.039, 0.691, 0.605

27
OCC[C@H]1CC[C@H](F)CCN1 C8H16FNO
O -0.2600 -0.4865 3.2468
C 0.3289 -1.6161 2.6346
C 0.0170 -1.7043 1.1489
C 0.6790 -0.6060 0.3212
C 0.4808 -0.8652 -1.1750
C 0.8516 0.3081 -2.0757
C -0.0414 1.5506 -1.9657
F 0.6885 2.5988 -1.3720
C -1.3123 1.3590 -1.1682
C -1.0719 1.1760 0.3485
N 0.2507 0.7245 0.7709
H -0.0512 0.2531 2.6552
H 1.4176 -1.6106 2.7758
H -0.0615 -2.4921 3.1509
H 0.3563 -2.6715 0.7682
H -1.0669 -1.6713 1.0098
H 1.7534 -0.6393 0.5284
H 1.0873 -1.7293 -1.4543
H -0.5559 -1.1577 -1.3579
H 1.8776 0.6276 -1.8822
H 0.8289 -0.0340 -3.1111
H -0.2835 1.9123 -2.9645
H -1.9521 2.2293 -1.3170
H -1.8441 0.5059 -1.5923
H -1.8161 0.4927 0.7572
H -1.2327 2.1342 0.8391
H 0.9321 1.4116 0.4802

OCC[C@H]1CC[C@@H](F)CCN1, C8H16FNO

Rotational constants (GHz): 2.313, 0.580, 0.496

27
OCC[C@H]1CC[C@@H](F)CCN1 C8H16FNO
O -2.8747 1.4001 0.7963
C -2.9418 -0.0252 0.8039
C -2.0456 -0.5710 -0.2879
C -0.5486 -0.3880 -0.0604
C 0.2203 -1.3273 -0.9956
C 1.6836 -0.9674 -1.2493
C 2.4368 -0.4903 -0.0230
F 3.8004 -0.7368 -0.2330
C 2.2937 0.9940 0.2375
C 0.9001 1.4270 0.6679
N -0.1546 1.0082 -0.2486
H -3.4562 1.7379 1.4786
H -2.6222 -0.4136 1.7757
H -3.9704 -0.3502 0.6275
H -2.3183 -0.1129 -1.2421
H -2.2515 -1.6405 -0.3757
H -0.3348 -0.6887 0.9794
H 0.1566 -2.3370 -0.5810
H -0.2926 -1.3506 -1.9599
H 1.7496 -0.1934 -2.0135
H 2.2021 -1.8470 -1.6314
H 2.1589 -1.0750 0.8592
H 3.0045 1.2749 1.0166
H 2.5742 1.5179 -0.6777
H 0.7083 1.0524 1.6858
H 0.8857 2.5153 0.7208
H -0.9633 1.5871 -0.0703

OCC[C@H]1CC[C@](/N=N/[C@H]2CCCc3ncnnc32)(NO)C1, C14H22N6O2

Rotational constants (GHz): 0.703, 0.116, 0.106

44
OCC[C@H]1CC[C@](/N=N/[C@H]2CCCc3ncnnc32)(NO)C1 C14H22N6O2
O 4.6809 -0.9223 4.2482
C 3.4023 -0.7153 4.8325
C 2.5453 0.2655 4.0503
C 2.2173 -0.2066 2.6427
C 1.4132 -1.5197 2.5840
C 0.5363 -1.4319 1.3181
C 0.8504 -0.0663 0.6856
N -0.4140 0.4992 0.1465
N -0.5550 0.2827 -1.0611
C -1.8135 0.8182 -1.5910
C -1.4848 1.9602 -2.5451
C -2.7010 2.3203 -3.3878
C -3.0710 1.1571 -4.2995
C -3.1364 -0.1415 -3.5533
N -3.7714 -1.1629 -4.1130
C -3.7878 -2.2879 -3.3942
N -3.2533 -2.4794 -2.1930
N -2.6185 -1.4537 -1.6317
C -2.5440 -0.3018 -2.2902
N 1.8968 -0.2778 -0.2959
O 2.2396 0.9930 -0.8820
C 1.3518 0.7706 1.8500
H 4.5549 -1.3433 3.3963
H 3.5994 -0.3272 5.8297
H 2.8769 -1.6686 4.9470
H 1.6119 0.4228 4.6004
H 3.0638 1.2259 4.0062
H 3.1468 -0.3402 2.0828
H 0.7821 -1.6008 3.4711
H 2.0576 -2.3977 2.5697
H -0.5242 -1.4737 1.5611
H 0.7335 -2.2271 0.5992
H -2.4269 1.1792 -0.7601
H -0.6606 1.6487 -3.1916
H -1.1339 2.8113 -1.9631
H -3.5432 2.5609 -2.7342
H -2.4986 3.2077 -3.9856
H -2.3191 1.0492 -5.0860
H -4.0259 1.3103 -4.8005
H -4.2929 -3.1422 -3.8219
H 1.4642 -0.7721 -1.0723
H 3.1865 1.0368 -0.7337
H 0.4862 1.0758 2.4427
H 1.8783 1.6645 1.5227

OCC[C@H]1CC[C@@H](NCc2nnc[nH]2)NC1, C10H19N5O

Rotational constants (GHz): 1.051, 0.220, 0.190

35
OCC[C@H]1CC[C@@H](NCc2nnc[nH]2)NC1 C10H19N5O
O 1.6824 3.4380 3.6695
C 0.9845 2.3888 3.0149
C 0.8208 2.7880 1.5649
C 0.0487 1.7651 0.7418
C -0.1611 2.2382 -0.6913
C -1.0625 1.2671 -1.4600
C -0.8478 -0.1810 -1.0013
N -1.1353 -1.0926 -2.0875
C -1.7282 -2.3785 -1.7214
C -0.7257 -3.4385 -1.4098
N -0.8636 -4.7100 -1.6901
N 0.2490 -5.3601 -1.1855
C 1.0017 -4.4463 -0.6312
N 0.4304 -3.2179 -0.7362
N 0.5213 -0.3850 -0.5112
C 0.7648 0.3990 0.7099
H 1.8198 3.1896 4.5846
H 1.5415 1.4506 3.0961
H -0.0003 2.2360 3.4689
H 1.8110 2.9403 1.1268
H 0.3070 3.7507 1.5336
H -0.9386 1.6334 1.1990
H -0.5864 3.2417 -0.7024
H 0.8142 2.3115 -1.1809
H -2.1129 1.5311 -1.3237
H -0.8459 1.3289 -2.5293
H -1.4961 -0.3898 -0.1377
H -1.7281 -0.6337 -2.7618
H -2.4079 -2.2691 -0.8661
H -2.3175 -2.7483 -2.5572
H 1.9503 -4.6267 -0.1582
H 0.7557 -2.2835 -0.4763
H 1.1506 -0.0838 -1.2480
H 0.4617 -0.2051 1.5677
H 1.8427 0.5519 0.7892